Electron affinities of radicals, calculated (gas phase, 298.15 K, ±1.9 kJ/mol):

radical: anion | electron affinity (kJ/mol)
O=C[C](O)C(O)CCO: O=C[C-](O)C(O)CCO | 182
[O]C(C=O)C(O)CCO: O=CC([O-])C(O)CCO | 310
[O]C(CCO)C(O)C=O: O=CC(O)C([O-])CCO | 282
O=C[C](O)C(O)CCl: O=C[C-](O)C(O)CCl | 190
[O]C(C=O)C(O)CCl: O=CC([O-])C(O)CCl | 318
[O]C(CCl)C(O)C=O: O=CC(O)C([O-])CCl | 325
O=C[C](O)C(O)F: O=C[C-](O)C(O)F | 213
[O]C(F)C(O)C=O: O=CC(O)C([O-])F | 341
O=C[C](O)C(O)O: O=C[C-](O)C(O)O | 198
[O]C(C=O)C(O)O: O=CC([O-])C(O)O | 316
[O]C(O)C(O)C=O: O=CC(O)C([O-])O | 317